# Calculated interaction energies (gas phase, molecules kept rigid in the shapes that they have in contact, zero with the same shapes far apart, machine-learned potential, ±0.4 kJ/mol)

## CC#CC1C=C1 and fluoroform (FC(F)F), C···C

{"distance_angstrom": 3.10, "energy_kj_per_mol": -8}
{"distance_angstrom": 3.30, "energy_kj_per_mol": -15}
{"distance_angstrom": 3.50, "energy_kj_per_mol": -17}
{"distance_angstrom": 3.70, "energy_kj_per_mol": -16}
{"distance_angstrom": 3.90, "energy_kj_per_mol": -14}
{"distance_angstrom": 4.20, "energy_kj_per_mol": -11}
{"distance_angstrom": 4.50, "energy_kj_per_mol": -8}
{"distance_angstrom": 5.00, "energy_kj_per_mol": -5}
{"distance_angstrom": 5.50, "energy_kj_per_mol": -3}
{"distance_angstrom": 6.50, "energy_kj_per_mol": -1}
{"distance_angstrom": 7.50, "energy_kj_per_mol": -1}
{"distance_angstrom": 9.50, "energy_kj_per_mol": 0}

## ethanol (CCO) and phenol (Oc1ccccc1), O···H

{"distance_angstrom": 1.43, "energy_kj_per_mol": -13}
{"distance_angstrom": 1.63, "energy_kj_per_mol": -33}
{"distance_angstrom": 1.83, "energy_kj_per_mol": -38}
{"distance_angstrom": 2.03, "energy_kj_per_mol": -36}
{"distance_angstrom": 2.23, "energy_kj_per_mol": -31}
{"distance_angstrom": 2.53, "energy_kj_per_mol": -24}
{"distance_angstrom": 2.83, "energy_kj_per_mol": -18}
{"distance_angstrom": 3.33, "energy_kj_per_mol": -11}
{"distance_angstrom": 3.83, "energy_kj_per_mol": -7}
{"distance_angstrom": 4.83, "energy_kj_per_mol": -3}
{"distance_angstrom": 5.83, "energy_kj_per_mol": -2}
{"distance_angstrom": 7.83, "energy_kj_per_mol": -1}

## C#CCC(=O)O and bromomethane (CBr), H···Br

{"distance_angstrom": 2.05, "energy_kj_per_mol": -9}
{"distance_angstrom": 2.25, "energy_kj_per_mol": -24}
{"distance_angstrom": 2.45, "energy_kj_per_mol": -27}
{"distance_angstrom": 2.65, "energy_kj_per_mol": -25}
{"distance_angstrom": 2.85, "energy_kj_per_mol": -22}
{"distance_angstrom": 3.15, "energy_kj_per_mol": -17}
{"distance_angstrom": 3.45, "energy_kj_per_mol": -12}
{"distance_angstrom": 3.95, "energy_kj_per_mol": -7}
{"distance_angstrom": 4.45, "energy_kj_per_mol": -5}
{"distance_angstrom": 5.45, "energy_kj_per_mol": -2}
{"distance_angstrom": 6.45, "energy_kj_per_mol": -1}
{"distance_angstrom": 8.45, "energy_kj_per_mol": 0}

## N=CC(=O)O and water (O), H···O

{"distance_angstrom": 1.38, "energy_kj_per_mol": -14}
{"distance_angstrom": 1.58, "energy_kj_per_mol": -40}
{"distance_angstrom": 1.78, "energy_kj_per_mol": -46}
{"distance_angstrom": 1.98, "energy_kj_per_mol": -43}
{"distance_angstrom": 2.18, "energy_kj_per_mol": -37}
{"distance_angstrom": 2.48, "energy_kj_per_mol": -28}
{"distance_angstrom": 2.78, "energy_kj_per_mol": -20}
{"distance_angstrom": 3.28, "energy_kj_per_mol": -12}
{"distance_angstrom": 3.78, "energy_kj_per_mol": -7}
{"distance_angstrom": 4.78, "energy_kj_per_mol": -3}
{"distance_angstrom": 5.78, "energy_kj_per_mol": -1}
{"distance_angstrom": 7.78, "energy_kj_per_mol": 0}

## C[SiH2]CO and hydrogen chloride (Cl), O···Cl

{"distance_angstrom": 2.69, "energy_kj_per_mol": -10}
{"distance_angstrom": 2.89, "energy_kj_per_mol": -27}
{"distance_angstrom": 3.09, "energy_kj_per_mol": -30}
{"distance_angstrom": 3.29, "energy_kj_per_mol": -28}
{"distance_angstrom": 3.49, "energy_kj_per_mol": -24}
{"distance_angstrom": 3.79, "energy_kj_per_mol": -18}
{"distance_angstrom": 4.09, "energy_kj_per_mol": -13}
{"distance_angstrom": 4.59, "energy_kj_per_mol": -8}
{"distance_angstrom": 5.09, "energy_kj_per_mol": -4}
{"distance_angstrom": 6.09, "energy_kj_per_mol": -2}
{"distance_angstrom": 7.09, "energy_kj_per_mol": -1}
{"distance_angstrom": 9.09, "energy_kj_per_mol": 0}

## tetrahydrofuran (C1CCOC1) and bromine (BrBr), O···Br

{"distance_angstrom": 2.19, "energy_kj_per_mol": -8}
{"distance_angstrom": 2.39, "energy_kj_per_mol": -26}
{"distance_angstrom": 2.59, "energy_kj_per_mol": -30}
{"distance_angstrom": 2.79, "energy_kj_per_mol": -28}
{"distance_angstrom": 2.99, "energy_kj_per_mol": -24}
{"distance_angstrom": 3.29, "energy_kj_per_mol": -17}
{"distance_angstrom": 3.59, "energy_kj_per_mol": -12}
{"distance_angstrom": 4.09, "energy_kj_per_mol": -7}
{"distance_angstrom": 4.59, "energy_kj_per_mol": -4}
{"distance_angstrom": 5.59, "energy_kj_per_mol": -1}
{"distance_angstrom": 6.59, "energy_kj_per_mol": 0}
{"distance_angstrom": 8.59, "energy_kj_per_mol": 0}